## Calculated electron affinities of radicals (isolated molecules, 298.15 K, ±2 kJ/mol)

| radical | anion | electron affinity (kJ/mol) |
| --- | --- | --- |
| [O]N1CCC(F)CC1=O | O=C1CC(F)CCN1[O-] | 168.9 |
| [CH2]C(=O)NC1Cc2cn[nH]c2C1 | [CH2-]C(=O)NC1Cc2cn[nH]c2C1 | 170.8 |
| N#C[CH]Oc1cccc(S)c1 | N#C[CH-]Oc1cccc(S)c1 | 176.9 |
| O=C[CH]Cc1ccncc1 | O=C[CH-]Cc1ccncc1 | 213.3 |
| O=C1[CH]C(F)CCN1O | O=C1[CH-]C(F)CCN1O | 233.2 |
| N#CCOc1cccc([S])c1 | N#CCOc1cccc([S-])c1 | 261.7 |
| CC(=O)[N]C1Cc2cn[nH]c2C1 | CC(=O)[N-]C1Cc2cn[nH]c2C1 | 284.7 |
| CC(=O)NC1CC2=C(C1)[N]N=C2 | CC(=O)NC1Cc2cn[n-]c2C1 | 295.7 |
| [C]#CCN=CCSC | [C-]#CCN=CCSC | 310.0 |